Conformers (computed, isolated molecules, atoms numbered as in the SMILES, hydrogens last, ±0.1 kcal/mol)

NC[C@@H]1C[C@@H](S(=O)(=O)Nc2ccccc2)CCN[C@@H]2CCCC[C@@H]12

conformer	shape	ΔE (kcal/mol)
1	H25-N1-C2-C3 -63°; N1-C2-C3-C4 -61°; C4-C5-S6-O7 56°; C5-S6-N9-C10 -60°; S6-N9-C10-C11 127°; N18 on C19 equatorial; C3 on C24 equatorial; hydrogen bond N9-H···N1 1.92 Å	0.00
2	H25-N1-C2-C3 86°; N1-C2-C3-C4 -53°; C4-C5-S6-O7 -59°; C5-S6-N9-C10 50°; S6-N9-C10-C11 -134°; N18 on C19 equatorial; C3 on C24 equatorial; hydrogen bond N1-H···O7 2.17 Å	0.37
3	H25-N1-C2-C3 -172°; N1-C2-C3-C4 -58°; C4-C5-S6-O7 -62°; C5-S6-N9-C10 48°; S6-N9-C10-C11 -132°; N18 on C19 equatorial; C3 on C24 equatorial; hydrogen bond N1-H···O7 2.24 Å	0.64
4	H25-N1-C2-C3 84°; N1-C2-C3-C4 82°; C4-C5-S6-O7 49°; C5-S6-N9-C10 -64°; S6-N9-C10-C11 154°; N18 on C19 equatorial; C3 on C24 equatorial	1.16
5	H25-N1-C2-C3 -139°; N1-C2-C3-C4 -60°; C4-C5-S6-O7 171°; C5-S6-N9-C10 67°; S6-N9-C10-C11 -126°; N18 on C19 equatorial; C3 on C24 equatorial; hydrogen bond N1-H···O8 2.14 Å	3.10

NC[C@@H]1C[C@@H](S(=O)(=O)Nc2ccccc2)CCN[C@@H]2CCCC[C@H]12

conformer	shape	ΔE (kcal/mol)
1	H25-N1-C2-C3 -59°; N1-C2-C3-C4 -64°; C4-C5-S6-O7 67°; C5-S6-N9-C10 -60°; S6-N9-C10-C11 133°; N18 on C19 axial; C3 on C24 equatorial; hydrogen bond N9-H···N1 2.04 Å	0.00
2	H25-N1-C2-C3 -169°; N1-C2-C3-C4 -58°; C4-C5-S6-O7 170°; C5-S6-N9-C10 58°; S6-N9-C10-C11 -122°; N18 on C19 axial; C3 on C24 equatorial; hydrogen bond N1-H···O8 2.21 Å	9.55
3	H25-N1-C2-C3 -176°; N1-C2-C3-C4 -143°; C4-C5-S6-O7 56°; C5-S6-N9-C10 -50°; S6-N9-C10-C11 -40°; N18 on C19 axial; C3 on C24 equatorial	11.66